# Conformers, calculated (isolated molecules, atoms numbered as in the SMILES, hydrogens last, from a machine-learned potential, ±0.004 eV)

## CC(=O)O/C=C/C=C/C=C/CCO

| conformer | shape | relative energy (eV) |
| --- | --- | --- |
| 1 | C1-C2-O4-C5 180°; C2-O4-C5-C6 -179°; C5-C6-C7-C8 -179°; C7-C8-C9-C10 -179°; C9-C10-C11-C12 107° | 0.000 |
| 2 | C1-C2-O4-C5 -180°; C2-O4-C5-C6 -179°; C5-C6-C7-C8 -180°; C7-C8-C9-C10 180°; C9-C10-C11-C12 -116° | 0.061 |
| 3 | C1-C2-O4-C5 179°; C2-O4-C5-C6 179°; C5-C6-C7-C8 180°; C7-C8-C9-C10 179°; C9-C10-C11-C12 -111° | 0.063 |
| 4 | C1-C2-O4-C5 -179°; C2-O4-C5-C6 -179°; C5-C6-C7-C8 -180°; C7-C8-C9-C10 180°; C9-C10-C11-C12 -125° | 0.069 |
| 5 | C1-C2-O4-C5 -180°; C2-O4-C5-C6 179°; C5-C6-C7-C8 179°; C7-C8-C9-C10 -180°; C9-C10-C11-C12 -117° | 0.086 |

## CC(=O)O/C=C/C=C\C=C\CCO

| conformer | shape | relative energy (eV) |
| --- | --- | --- |
| 1 | C1-C2-O4-C5 -180°; C2-O4-C5-C6 179°; C5-C6-C7-C8 -180°; C7-C8-C9-C10 180°; C9-C10-C11-C12 -116° | 0.000 |
| 2 | C1-C2-O4-C5 -178°; C2-O4-C5-C6 -177°; C5-C6-C7-C8 -178°; C7-C8-C9-C10 179°; C9-C10-C11-C12 -116° | 0.007 |
| 3 | C1-C2-O4-C5 180°; C2-O4-C5-C6 -3°; C5-C6-C7-C8 -180°; C7-C8-C9-C10 179°; C9-C10-C11-C12 -108° | 0.075 |
| 4 | C1-C2-O4-C5 -179°; C2-O4-C5-C6 5°; C5-C6-C7-C8 -180°; C7-C8-C9-C10 180°; C9-C10-C11-C12 -110° | 0.134 |
| 5 | C1-C2-O4-C5 180°; C2-O4-C5-C6 -6°; C5-C6-C7-C8 180°; C7-C8-C9-C10 180°; C9-C10-C11-C12 -116° | 0.142 |

## CC(=O)O/C=C/C=C/C=C/CF

| conformer | shape | relative energy (eV) |
| --- | --- | --- |
| 1 | C1-C2-O4-C5 180°; C2-O4-C5-C6 180°; C5-C6-C7-C8 179°; C7-C8-C9-C10 179°; C9-C10-C11-F12 -122° | 0.000 |
| 2 | C1-C2-O4-C5 -180°; C2-O4-C5-C6 -178°; C5-C6-C7-C8 31°; C7-C8-C9-C10 -180°; C9-C10-C11-F12 -120° | 0.136 |
| 3 | C1-C2-O4-C5 179°; C2-O4-C5-C6 177°; C5-C6-C7-C8 179°; C7-C8-C9-C10 -28°; C9-C10-C11-F12 -117° | 0.140 |
| 4 | C1-C2-O4-C5 -179°; C2-O4-C5-C6 8°; C5-C6-C7-C8 -180°; C7-C8-C9-C10 180°; C9-C10-C11-F12 -121° | 0.143 |
| 5 | C1-C2-O4-C5 -179°; C2-O4-C5-C6 179°; C5-C6-C7-C8 -33°; C7-C8-C9-C10 -31°; C9-C10-C11-F12 122° | 0.259 |